Conformers of N#C/C=C/C=C\C(=O)O (computed, isolated molecules, atoms numbered as in the SMILES, hydrogens last, machine-learned potential, ±0.1 kcal/mol):

| conformer | shape | ΔE (kcal/mol) |
| --- | --- | --- |
| 1 | C3-C4-C5-C6 -180°; C5-C6-C7-O8 0°; C6-C7-O9-H14 -180° | 0.00 |
| 2 | C3-C4-C5-C6 180°; C5-C6-C7-O8 180°; C6-C7-O9-H14 180° | 1.34 |
| 3 | C3-C4-C5-C6 -22°; C5-C6-C7-O8 18°; C6-C7-O9-H14 -179° | 4.79 |
| 4 | C3-C4-C5-C6 180°; C5-C6-C7-O8 0°; C6-C7-O9-H14 0° | 5.78 |
| 5 | C3-C4-C5-C6 -48°; C5-C6-C7-O8 169°; C6-C7-O9-H14 -178° | 6.78 |